## Isomers (computed, gas phase, 298.15 K)

### C6H8N2O (±0.4 kcal/mol)

isomer: ΔH relative to the lowest isomer listed (kcal/mol)
COCc1ccncn1: 16.5
COc1ccnc(C)n1: 0.4
Cc1nccc(CO)n1: 0.0

### C6H11NO (±0.18 kcal/mol)

C[C@@H]1CC[C@@H]1C(N)=O: 0.8
C[C@@H]1CC[C@H]1C(N)=O: 0.0